Relaxed molecules: calculated positions (Å); atoms in no particular order

atom x y z
F1 0.445 2.337 0.933
H2 -1.003 -0.841 1.931
H3 1.129 -2.028 0.081
C4 -0.465 -1.025 1.010
N5 -0.163 -0.348 -1.399
C6 0.590 -1.838 0.999
C7 -0.397 0.927 -0.721
H8 1.518 0.786 0.273
C9 0.816 1.528 -0.097
H10 -1.062 1.652 -1.173
C11 -0.988 -0.329 -0.189
H12 -0.741 -0.417 -2.227
H13 0.927 -2.321 1.904
H14 -2.062 -0.399 -0.323
F15 1.455 2.316 -1.002

SMILES: C=C[C@@H]1N[C@@H]1C(F)F

---

atom x y z
C1 -0.823 -0.127 1.454
O2 0.890 2.071 0.314
F3 -0.790 -3.426 -0.950
C4 -0.344 1.864 -1.532
H5 -0.756 -2.790 1.545
H6 1.271 2.694 -2.872
C7 -0.314 1.679 -0.189
C8 1.631 2.514 -0.739
H9 0.886 -3.980 0.009
C10 -1.294 1.146 0.791
H11 2.617 2.867 -0.502
C12 0.361 -3.067 -0.272
H13 0.892 -2.144 1.588
H14 -1.511 1.874 1.569
C15 0.013 -2.287 0.960
S16 -0.774 -0.364 3.064
H17 -2.220 0.923 0.257
C18 0.929 2.413 -1.892
H19 0.979 -2.477 -0.946
O20 -0.471 -1.014 0.528
H21 -1.169 1.632 -2.183

SMILES: FCCOC(=S)Cc1ccco1

---

atom x y z
C1 0.107 -0.974 0.659
Cl2 -1.470 -2.183 -1.066
H3 2.000 -0.110 0.559
O4 -0.398 1.482 -1.038
O5 -2.133 -0.012 0.341
H6 0.540 -1.804 1.206
C7 0.960 -0.008 0.278
C8 0.666 1.171 -0.542
H9 -1.789 -1.755 1.215
H10 -1.720 0.598 -0.291
C11 -1.368 -1.131 0.433
C12 1.837 2.033 -0.787
N13 2.769 2.696 -0.968

SMILES: N#CC(=O)/C=C\[C@@H](O)Cl

---

atom x y z
H1 -0.299 -1.236 -0.992
Si2 -0.977 0.213 0.856
H3 1.994 -0.561 -1.129
H4 -2.398 0.407 0.505
H5 -0.230 0.445 -1.492
H6 -0.446 1.478 1.410
C7 0.014 -0.240 -0.671
H8 -0.866 -0.839 1.883
H9 1.768 0.623 -0.044
N10 1.441 -0.290 -0.328

SMILES: NC[SiH3]